Computed positions (Å), displacements from the relaxed shape (Å), forces (eV/Å, ±0.009) and work on the way back, half of force times distance (eV), distorted molecules. Atoms in the order of the SMILES, hydrogens last

**Nc1ccc(C[SiH2]C2CC2)cc1**

N1: at (1.01, 0.91, -3.90); moved by (0.01, -0.01, -0.03); force (-0.61, -2.23, -0.09); work (-0.01)
C2: at (0.77, 0.17, -2.72); moved by (0.00, -0.04, -0.04); force (-0.48, 1.65, 0.21); work (0.04)
C3: at (-0.46, -0.53, -2.60); moved by (-0.09, 0.04, -0.08); force (8.18, -0.34, 8.97); work (0.73)
C4: at (-0.58, -1.34, -1.41); moved by (-0.02, -0.02, -0.05); force (-0.21, 1.51, -0.88); work (-0.01)
C5: at (0.28, -1.34, -0.33); moved by (-0.10, -0.02, 0.00); force (3.62, 1.94, -0.59); work (0.20)
C6: at (0.16, -2.05, 0.99); moved by (0.04, 0.01, 0.04); force (-4.22, -0.64, -2.28); work (0.13)
Si7: at (-0.92, -1.04, 2.09); moved by (0.05, 0.01, -0.01); force (-1.10, 0.25, 1.25); work (0.03)
C8: at (-0.19, 0.65, 2.41); moved by (0.07, 0.03, -0.01); force (-1.67, -0.85, -0.56); work (0.07)
C9: at (-1.16, 1.82, 2.60); moved by (0.04, 0.02, -0.03); force (-2.39, -0.71, 2.24); work (0.09)
C10: at (-0.42, 1.75, 1.41); moved by (0.00, 0.05, 0.05); force (0.15, -1.42, -3.55); work (0.12)
C11: at (1.48, -0.51, -0.49); moved by (-0.04, 0.02, 0.01); force (0.31, 0.24, 0.44); work (0.00)
C12: at (1.70, 0.33, -1.64); moved by (-0.02, 0.11, 0.01); force (-0.15, -2.49, 0.96); work (0.13)
H13: at (0.19, 1.18, -4.35); moved by (0.03, 0.01, 0.00); force (-1.39, -0.13, -0.78); work (0.02)
H14: at (1.51, 1.73, -3.84); moved by (-0.09, 0.01, -0.09); force (1.89, 1.89, 0.77); work (0.11)
H15: at (-1.06, -0.63, -3.29); moved by (0.05, -0.03, 0.02); force (-5.90, -0.75, -6.75); work (0.20)
H16: at (-1.48, -1.85, -1.26); moved by (-0.02, 0.06, 0.00); force (-1.35, -0.98, -0.10); work (0.02)
H17: at (1.03, -2.28, 1.45); moved by (-0.04, 0.00, 0.00); force (3.15, -0.56, 1.21); work (0.06)
H18: at (-0.37, -3.02, 0.82); moved by (-0.01, 0.00, 0.07); force (0.35, 0.57, 0.23); work (-0.01)
H19: at (-2.29, -0.86, 1.43); moved by (-0.01, -0.01, -0.01); force (0.76, -0.03, 0.27); work (0.01)
H20: at (-1.18, -1.79, 3.43); moved by (0.00, 0.00, 0.06); force (0.25, 0.56, -0.95); work (0.03)
H21: at (0.71, 0.66, 2.96); moved by (0.05, -0.02, -0.02); force (1.05, 0.31, 0.69); work (-0.02)
H22: at (-2.26, 1.59, 2.64); moved by (0.00, -0.02, 0.05); force (1.24, 0.27, -0.19); work (0.01)
H23: at (-0.85, 2.55, 3.29); moved by (0.05, 0.00, -0.06); force (0.14, 0.78, 0.96); work (0.03)
H24: at (-0.96, 1.43, 0.49); moved by (-0.01, 0.00, 0.04); force (0.58, 0.40, 0.57); work (-0.01)
H25: at (0.39, 2.39, 1.24); moved by (-0.02, 0.02, 0.02); force (0.66, 0.82, -0.22); work (0.00)
H26: at (2.26, -0.54, 0.39); moved by (0.00, -0.03, 0.11); force (-1.54, 0.27, -1.85); work (0.11)
H27: at (2.69, 0.84, -1.76); moved by (0.07, 0.03, 0.00); force (-1.32, -0.34, 0.02); work (0.05)

Sum of the work: 2.14 eV. Energy above the relaxed shape: 2.05 eV

**O=C(Cc1ccc([N+](=O)[O-])cc1)C[C@H](O)CO**

O1: at (2.61, 0.55, -0.34); moved by (0.02, -0.01, -0.01); force (-0.08, 0.46, 0.06); work (0.00)
C2: at (1.63, -0.09, -0.65); moved by (-0.01, 0.04, 0.02); force (0.50, -1.39, -0.29); work (0.03)
C3: at (0.79, 0.27, -1.86); moved by (0.01, -0.01, -0.01); force (-0.70, 0.70, 1.08); work (0.01)
C4: at (-0.47, 0.95, -1.34); moved by (0.00, 0.00, 0.01); force (1.53, 0.88, -0.15); work (0.00)
C5: at (-1.69, 0.37, -1.44); moved by (0.02, 0.04, 0.00); force (-1.73, -2.51, -0.73); work (0.07)
C6: at (-2.85, 0.92, -0.94); moved by (0.00, -0.02, 0.00); force (0.49, 1.93, 0.30); work (0.02)
C7: at (-2.72, 2.20, -0.38); moved by (0.00, 0.01, -0.03); force (-1.50, -1.23, 0.38); work (0.01)
N8: at (-3.90, 2.84, 0.20); moved by (0.03, -0.01, 0.02); force (-1.89, 0.06, -0.05); work (0.03)
O9: at (-3.81, 3.94, 0.73); moved by (-0.02, 0.00, 0.03); force (0.39, -0.69, -0.32); work (0.01)
O10: at (-4.99, 2.23, 0.08); moved by (0.00, -0.03, 0.02); force (1.34, 0.52, 0.12); work (0.01)
C11: at (-1.53, 2.83, -0.24); moved by (-0.03, -0.01, 0.00); force (2.12, 0.02, -0.58); work (0.03)
C12: at (-0.38, 2.21, -0.75); moved by (-0.01, 0.00, 0.00); force (-0.15, -0.06, 0.08); work (0.00)
C13: at (1.26, -1.38, 0.06); moved by (0.02, 0.00, 0.00); force (-0.27, 0.41, 0.18); work (0.00)
C14: at (1.91, -1.54, 1.44); moved by (0.02, -0.01, 0.01); force (-1.32, 0.29, -0.13); work (0.02)
O15: at (3.27, -1.57, 1.35); moved by (-0.03, -0.02, 0.01); force (2.07, 0.76, -0.53); work (0.04)
C16: at (1.51, -2.83, 2.10); moved by (0.01, 0.01, 0.01); force (-0.44, -0.29, -0.01); work (0.00)
O17: at (1.94, -3.95, 1.32); moved by (0.00, -0.01, -0.01); force (2.61, 0.62, 0.01); work (0.00)
H18: at (0.50, -0.60, -2.43); moved by (-0.02, 0.01, 0.00); force (0.02, -0.54, -0.17); work (0.00)
H19: at (1.35, 0.94, -2.47); moved by (-0.02, -0.02, 0.00); force (0.34, 0.39, -0.41); work (0.01)
H20: at (-1.80, -0.62, -1.92); moved by (-0.01, 0.02, -0.01); force (0.27, 0.53, 0.26); work (0.00)
H21: at (-3.83, 0.50, -1.00); moved by (-0.01, 0.02, 0.00); force (-0.37, -0.49, -0.10); work (0.00)
H22: at (-1.45, 3.78, 0.20); moved by (0.00, -0.03, -0.03); force (-0.17, 0.76, 0.42); work (0.02)
H23: at (0.59, 2.67, -0.68); moved by (0.00, -0.02, -0.01); force (-0.10, 0.17, 0.13); work (0.00)
H24: at (1.55, -2.23, -0.57); moved by (0.03, 0.01, 0.00); force (0.03, 0.00, -0.14); work (0.00)
H25: at (0.18, -1.41, 0.15); moved by (0.03, -0.01, 0.01); force (-0.18, -0.13, 0.00); work (0.00)
H26: at (1.57, -0.70, 2.05); moved by (0.01, 0.00, -0.02); force (-0.06, 0.01, 0.18); work (0.00)
H27: at (3.55, -0.75, 0.89); moved by (-0.01, -0.02, 0.00); force (-0.15, -0.64, 0.36); work (-0.01)
H28: at (1.92, -2.86, 3.13); moved by (0.00, 0.00, 0.04); force (-0.09, -0.08, -0.46); work (0.01)
H29: at (0.41, -2.88, 2.15); moved by (-0.01, 0.03, -0.01); force (0.28, -0.19, 0.09); work (0.00)
H30: at (2.95, -3.82, 1.18); moved by (0.06, 0.00, -0.02); force (-2.78, -0.29, 0.41); work (0.09)

Sum of the work: 0.42 eV. Energy above the relaxed shape: 0.44 eV

**OC/C(CC(F)F)=N/O**

O1: at (-0.23, 2.49, -1.37); moved by (0.00, 0.00, 0.00); force (-0.01, 0.00, 0.01); work (0.00)
C2: at (0.03, 1.11, -1.43); moved by (0.00, 0.00, 0.00); force (-0.03, 0.02, 0.02); work (0.00)
C3: at (-0.38, 0.36, -0.20); moved by (0.00, 0.00, 0.00); force (0.00, 0.00, 0.00); work (0.00)
C4: at (-0.13, -1.12, -0.14); moved by (0.00, 0.00, 0.00); force (0.01, 0.02, 0.02); work (0.00)
C5: at (1.07, -1.44, 0.72); moved by (0.00, 0.00, 0.00); force (0.00, 0.01, -0.01); work (0.00)
F6: at (2.18, -0.89, 0.17); moved by (0.00, 0.00, 0.00); force (0.00, 0.00, 0.00); work (0.00)
F7: at (1.25, -2.78, 0.75); moved by (0.00, 0.00, 0.00); force (-0.01, 0.00, 0.00); work (0.00)
N8: at (-0.91, 1.05, 0.73); moved by (0.00, 0.00, 0.00); force (0.03, -0.10, -0.01); work (0.00)
O9: at (-1.24, 0.26, 1.84); moved by (0.00, 0.00, 0.00); force (3.87, -5.85, -5.61); work (0.00)
H10: at (-0.63, 2.66, -0.51); moved by (0.00, 0.00, 0.00); force (0.00, 0.01, -0.01); work (0.00)
H11: at (-0.50, 0.67, -2.29); moved by (0.00, 0.00, 0.00); force (0.00, -0.01, -0.01); work (0.00)
H12: at (1.10, 0.94, -1.59); moved by (0.00, 0.00, 0.00); force (0.02, -0.01, 0.00); work (0.00)
H13: at (0.06, -1.51, -1.13); moved by (0.00, 0.00, 0.00); force (0.00, 0.00, -0.01); work (0.00)
H14: at (-1.00, -1.62, 0.29); moved by (0.00, 0.00, 0.00); force (-0.01, 0.00, 0.00); work (0.00)
H15: at (0.98, -1.08, 1.74); moved by (0.00, 0.00, 0.00); force (0.00, 0.00, 0.00); work (0.00)
H16: at (-1.60, 0.81, 2.36); moved by (0.05, -0.08, -0.07); force (-3.89, 5.92, 5.61); work (0.53)

Sum of the work: 0.53 eV. Energy above the relaxed shape: 0.45 eV

**CC(=O)OCC(=O)NCB(O)O**

C1: at (2.43, -0.82, -2.47); moved by (0.09, 0.07, -0.01); force (-5.35, -2.39, -0.94); work (0.32)
C2: at (1.18, -1.09, -1.36); moved by (-0.08, -0.02, 0.08); force (8.73, -0.13, -3.73); work (0.50)
O3: at (0.10, -0.79, -1.57); moved by (-0.02, -0.10, -0.02); force (-6.42, 1.68, -0.40); work (0.02)
O4: at (1.69, -1.71, -0.35); moved by (-0.03, -0.01, 0.00); force (-0.28, -0.52, 1.91); work (-0.01)
C5: at (0.73, -1.76, 0.73); moved by (-0.05, 0.03, 0.01); force (3.09, -0.84, 1.25); work (0.08)
C6: at (0.40, -0.34, 1.13); moved by (0.05, 0.05, -0.02); force (-3.40, -3.14, 0.60); work (0.17)
O7: at (1.17, 0.53, 1.17); moved by (0.03, 0.00, -0.01); force (3.14, 3.27, -0.12); work (-0.05)
N8: at (-0.89, -0.21, 1.52); moved by (0.06, 0.07, 0.02); force (-2.84, -4.33, -0.91); work (0.25)
C9: at (-1.51, 1.06, 1.81); moved by (0.01, 0.03, 0.01); force (0.38, -1.33, 0.43); work (0.02)
B10: at (-1.78, 1.84, 0.53); moved by (0.05, -0.08, 0.01); force (-1.54, 2.90, -1.12); work (0.16)
O11: at (-2.47, 3.02, 0.74); moved by (0.01, -0.07, -0.01); force (0.20, 0.04, -0.08); work (0.00)
O12: at (-1.52, 1.59, -0.78); moved by (0.01, 0.01, -0.02); force (-1.30, 2.42, 0.99); work (0.00)
H13: at (2.98, -0.01, -2.21); moved by (0.03, 0.03, -0.06); force (1.62, 2.19, 0.94); work (-0.03)
H14: at (1.88, -0.63, -3.48); moved by (-0.01, 0.03, -0.05); force (1.20, -0.43, 1.85); work (0.06)
H15: at (2.97, -1.76, -2.47); moved by (0.00, 0.00, 0.05); force (0.44, -0.01, -0.20); work (0.00)
H16: at (-0.08, -2.34, 0.41); moved by (-0.01, 0.05, 0.00); force (-1.37, -0.69, -0.29); work (0.01)
H17: at (1.31, -2.32, 1.54); moved by (0.00, -0.05, 0.01); force (-1.03, 0.96, -0.86); work (0.03)
H18: at (-1.58, -1.11, 1.25); moved by (-0.01, -0.08, 0.00); force (2.53, 3.44, 0.98); work (0.15)
H19: at (-2.41, 0.90, 2.39); moved by (0.02, 0.01, 0.01); force (-0.01, 0.08, -0.07); work (0.00)
H20: at (-0.81, 1.56, 2.45); moved by (0.01, -0.01, 0.02); force (0.25, 0.68, 0.32); work (0.00)
H21: at (-2.61, 3.55, -0.06); moved by (0.01, -0.04, 0.00); force (0.14, -0.49, 0.38); work (-0.01)
H22: at (-1.13, 0.79, -0.92); moved by (-0.11, 0.02, -0.03); force (1.83, -3.34, -0.91); work (0.12)

Sum of the work: 1.79 eV. Energy above the relaxed shape: 1.91 eV